**Computed proton affinities (isolated molecules, 298.15 K, ±0.6 kcal/mol)**

**CS(=O)CC(Cl)CCl**

| ion formed | atom | proton affinity (kcal/mol) |
| --- | --- | --- |
| CS(=[OH+])CC(Cl)CCl | O | 210.7 |

**ON=Cc1cccc(CCc2ccc[nH]2)c1**

| ion formed | atom | proton affinity (kcal/mol) |
| --- | --- | --- |
| O[NH+]=Cc1cccc(CCc2ccc[nH]2)c1 | N | 220.1 |
| [OH2+]N=Cc1cccc(CCc2ccc[nH]2)c1 | O | 199.4 |

**CS(=O)(=O)N1CC(Cc2ccccc2)CC1=O**

| ion formed | atom | proton affinity (kcal/mol) |
| --- | --- | --- |
| CS(=O)(=O)N1CC(Cc2ccccc2)CC1=[OH+] | O | 210.9 |